## Computed conformers (gas phase, atoms numbered as in the SMILES, hydrogens last, ±0.1 kcal/mol)

### CC(=O)N[C@H]1CCC=C[C@H]1c1ccco1

conformer	shape	ΔE (kcal/mol)
1	C1-C2-N4-C5 169°; C2-N4-C5-C6 163°; C9-C10-C11-C12 33°	0.00
2	C1-C2-N4-C5 177°; C2-N4-C5-C6 76°; C9-C10-C11-C12 11°	0.50
3	C1-C2-N4-C5 175°; C2-N4-C5-C6 78°; C9-C10-C11-C12 -138°	0.97
4	C1-C2-N4-C5 165°; C2-N4-C5-C6 121°; C9-C10-C11-C12 -146°	1.64
5	C1-C2-N4-C5 -17°; C2-N4-C5-C6 148°; C9-C10-C11-C12 36°	2.70

### CC(=O)N[C@H]1CCC=C[C@@H]1c1ccco1

conformer	shape	ΔE (kcal/mol)
1	C1-C2-N4-C5 173°; C2-N4-C5-C6 77°; C9-C10-C11-C12 -31°	0.00
2	C1-C2-N4-C5 -176°; C2-N4-C5-C6 78°; C9-C10-C11-C12 -17°	0.16
3	C1-C2-N4-C5 176°; C2-N4-C5-C6 84°; C9-C10-C11-C12 -110°	0.66
4	C1-C2-N4-C5 173°; C2-N4-C5-C6 158°; C9-C10-C11-C12 -16°	0.82
5	C1-C2-N4-C5 -174°; C2-N4-C5-C6 -66°; C9-C10-C11-C12 119°	0.85

### CCc1ccccc1NC(=O)[C@H]1[C@H](OC(F)(F)F)S[C@]1(C)Br

conformer	shape	ΔE (kcal/mol)
1	C1-C2-C3-C4 -97°; C7-C8-N9-C10 11°; C8-N9-C10-O11 0°; N9-C10-C12-C13 173°; C12-C13-O14-C15 169°	0.00
2	C1-C2-C3-C4 -97°; C7-C8-N9-C10 -7°; C8-N9-C10-O11 -1°; N9-C10-C12-C13 169°; C12-C13-O14-C15 169°	0.12
3	C1-C2-C3-C4 0°; C7-C8-N9-C10 8°; C8-N9-C10-O11 -4°; N9-C10-C12-C13 172°; C12-C13-O14-C15 170°	0.47
4	C1-C2-C3-C4 99°; C7-C8-N9-C10 20°; C8-N9-C10-O11 -4°; N9-C10-C12-C13 169°; C12-C13-O14-C15 89°	1.12
5	C1-C2-C3-C4 -99°; C7-C8-N9-C10 9°; C8-N9-C10-O11 0°; N9-C10-C12-C13 167°; C12-C13-O14-C15 89°	1.12